**Reaction enthalpies from bond strengths, computed (gas phase, 298.15 K, bond dissociation enthalpies in kcal/mol, ±0.4 kcal/mol)**

CCON=O + F -> CF + CON=O: ΔH 17.3 kcal/mol
  broken: C-C in CCON=O 88.6, F-H in F 136.3
  formed: C-F in CF 110.3, C-H in CON=O 97.3